Computed electron affinities of radicals (isolated molecules, 298.15 K, from a machine-learned potential, ±0.02 eV)

radical: anion, electron affinity (eV)
- N#C[CH]C1OCOO1: N#C[CH-]C1OCOO1, 2.399